# Electron affinities of radicals, calculated (gas phase, 298.15 K, ±1.8 kJ/mol)

| radical | anion | electron affinity (kJ/mol) |
| --- | --- | --- |
| C=CCC#CC[S] | C=CCC#CC[S-] | 220.2 |